## Isomers (computed, isolated molecules, 298.15 K)

### C14H18F3P (±0.012 eV)

isomer: enthalpy above the lowest of these (eV)
CP(C)[C@H]1CC[C@H](c2ccc(C(F)(F)F)cc2)C1: 0.001
CP(C)[C@H]1CC[C@@H](c2ccc(C(F)(F)F)cc2)C1: 0.000

### C8H15NO2 (±0.009 eV)

COC/N=C(/CC1CC1)OC: 0.199
COC/N=C(\CC1CC1)OC: 0.000

### C9H7N5O3S (±0.03 eV)

CCSc1nn[nH]c1C(=O)Oc1nocc1C#N: 2.150
NC(=O)c1ncc(Sc2ccc[nH]2)nc1[N+](=O)[O-]: 2.121
O=S(=O)(Nc1n[nH]c2ccccc12)c1ncon1: 1.437
C/C(=N\C(=O)c1n[nH]nc1C(=O)O)c1ccns1: 0.000

### C7H16ClNOSSi (±0.01 eV)

C[Si](C)(C)[C@H]1C[C@@H](Cl)S[C@@H]1NO: 0.113
C[Si](C)(C)[C@H]1C[C@@H](Cl)S[C@H]1NO: 0.045
C[Si](C)(C)[C@H]1C[C@H](Cl)S[C@@H]1NO: 0.014
C[Si](C)(C)[C@H]1C[C@H](Cl)S[C@H]1NO: 0.000

### C16H17FN2O2 (±0.04 eV)

C#C[C@H]1C[C@H]2C[C@H](C(N)=O)C[C@]21[C@@H](O)c1cc(F)ccn1: 2.385
CC[C@H](c1cc(F)ccc1NC(C)=O)c1ncccc1O: 0.000

### C5H9FN2O2 (±0.02 eV)

CN(/C=C/CF)C[N+](=O)[O-]: 4.092
CN(CC(N)=O)C(=O)CF: 0.000